**Calculated reaction thermochemistry (gas phase, 298.15 K, from a machine-learned potential, ±0.03 eV)**

reaction: ΔH (eV)
N#CCC(=O)C=CO + CO = COC(O)(C=CO)CC#N: -0.071
N#CCC=CC(=O)C[N+](=O)[O-] + Cl = N#CCCC(Cl)C(=O)C[N+](=O)[O-]: -0.542
N#CCCC(=O)C=CC=O + [H][H] = N#CCCC(=O)CCC=O: -1.314
N#Cc1ccc(C=CC(=O)Cc2cccs2)cc1 + NO = N#Cc1ccc(C=CC(Cc2cccs2)=NO)cc1 + O: -0.549
NC(=O)C=CC(=O)CC(=O)O + O = NC(=O)CC(O)C(=O)CC(=O)O: -0.615
NC(=O)CC(=O)C=CCc1ccccc1 + C#N = N#CC(O)(C=CCc1ccccc1)CC(N)=O: -0.422
NC(=O)CC(=O)C=Cc1cccs1 + Cl = NC(=O)CC(=O)CC(Cl)c1cccs1: -0.332
NC=CC(=O)CCO + NO = NC=CC(CCO)=NO + O: -0.148
NCC(=O)C=CCF + C#N = N#CC(O)(C=CCF)CN: -0.489
NCC=CC(=O)CC(N)=O + O = NCC=CC(O)(O)CC(N)=O: -0.217
NCCC(=O)C=CC(=O)O + BrBr = NCCC(=O)C(Br)C(Br)C(=O)O: -0.910
NCCC(=O)C=CCCl + ClCl = NCCC(=O)C=CC(Cl)Cl + Cl: -1.115